# Bond dissociation enthalpies of CC(=C=O)P(C)C, calculated (gas phase, 298.15 K, machine-learned potential, ±1.8 kJ/mol)

bond: radicals formed | bond dissociation enthalpy (kJ/mol)
C-P: C[P]C(C)=C=O + [CH3] (methyl radical) | 288
C-P: C[C]=C=O + C[P]C | 323
C-C: [CH3] (methyl radical) + CP(C)[C]=C=O | 327
C-H: [CH2]C(=C=O)P(C)C + [H] (hydrogen atom) | 377
C-H: [CH2]P(C)C(C)=C=O + [H] (hydrogen atom) | 407